Isomers (calculated, gas phase, 298.15 K, machine-learned potential, ±0.2 kcal/mol):

**C8H8O2**

isomer	relative enthalpy (kcal/mol)
C#CCC(=O)/C=C(/O)C=C	10.3
C#CCC(=O)/C=C(\O)C=C	0.0

**C5H4FNO**

isomer	relative enthalpy (kcal/mol)
C#C[C@H]1NC(=O)[C@H]1F	1.0
C#C[C@H]1NC(=O)[C@@H]1F	0.0

**C8H12O3**

isomer	relative enthalpy (kcal/mol)
CCCC(=O)/C=C/CC(=O)O	0.0
CCCC(=O)/C=C\CC(=O)O	0.1

**C8H9NO**

isomer	relative enthalpy (kcal/mol)
N/C=C\C=C\c1ccco1	0.2
N/C=C/C=C/c1ccco1	0.0
N/C=C\C=C/c1ccco1	2.0
N/C=C/C=C\c1ccco1	1.3